## Conformers, calculated (gas phase, atoms numbered as in the SMILES, hydrogens last, from a machine-learned potential, ±0.4 kJ/mol)

### C=C[C@@H]1C[C@H](C(C)C)C(=O)O1

conformer	shape	ΔE (kJ/mol)
1	C1-C2-C3-C4 -117°; C4-C5-C6-C7 -58°	0.0
2	C1-C2-C3-C4 115°; C4-C5-C6-C7 -59°	1.0
3	C1-C2-C3-C4 -116°; C4-C5-C6-C7 49°	1.9
4	C1-C2-C3-C4 114°; C4-C5-C6-C7 171°	2.9
5	C1-C2-C3-C4 -17°; C4-C5-C6-C7 -58°	3.9

### C=C[C@@H](O)C[C@H](C=C)c1ccc(C(F)(F)F)cc1

conformer	shape	ΔE (kJ/mol)
1	C1-C2-C3-O4 122°; C2-C3-O4-H23 -55°; C2-C3-C5-C6 63°; C3-C5-C6-C7 -175°; C5-C6-C7-C8 -129°	0.0
2	C1-C2-C3-O4 120°; C2-C3-O4-H23 -55°; C2-C3-C5-C6 179°; C3-C5-C6-C7 -66°; C5-C6-C7-C8 114°	0.8
3	C1-C2-C3-O4 -8°; C2-C3-O4-H23 -59°; C2-C3-C5-C6 174°; C3-C5-C6-C7 -67°; C5-C6-C7-C8 113°	2.2
4	C1-C2-C3-O4 -9°; C2-C3-O4-H23 -61°; C2-C3-C5-C6 172°; C3-C5-C6-C7 -73°; C5-C6-C7-C8 -11°	4.5
5	C1-C2-C3-O4 4°; C2-C3-O4-H23 57°; C2-C3-C5-C6 173°; C3-C5-C6-C7 -72°; C5-C6-C7-C8 112°	4.8

### Cc1ccc([C@@](N)(O)CS)cc1

conformer	shape	ΔE (kJ/mol)
1	C4-C5-C6-N7 42°; C5-C6-N7-H18 59°; C5-C6-O8-H20 169°; C5-C6-C9-S10 -176°; C6-C9-S10-H23 -78°	0.0
2	C4-C5-C6-N7 43°; C5-C6-N7-H18 63°; C5-C6-O8-H20 -180°; C5-C6-C9-S10 -177°; C6-C9-S10-H23 85°	1.9
3	C4-C5-C6-N7 29°; C5-C6-N7-H18 -179°; C5-C6-O8-H20 -60°; C5-C6-C9-S10 178°; C6-C9-S10-H23 62°	2.1
4	C4-C5-C6-N7 29°; C5-C6-N7-H18 41°; C5-C6-O8-H20 -161°; C5-C6-C9-S10 67°; C6-C9-S10-H23 -65°	6.3
5	C4-C5-C6-N7 56°; C5-C6-N7-H18 -50°; C5-C6-O8-H20 167°; C5-C6-C9-S10 -171°; C6-C9-S10-H23 -56°	6.3

### C[C@@]1([N+](=O)[O-])O[C@@H](Br)[C@H](NO)CS1

conformer	shape	ΔE (kJ/mol)
1	C1-C2-N3-O4 -26°; C7-C9-N10-O11 56°; C9-N10-O11-H20 122°; hydrogen bond N10-H···O5 2.23 Å	0.0
2	C1-C2-N3-O4 114°; C7-C9-N10-O11 179°; C9-N10-O11-H20 -125°	4.6
3	C1-C2-N3-O4 106°; C7-C9-N10-O11 68°; C9-N10-O11-H20 -119°; hydrogen bond O11-H···O4 2.29 Å	5.5
4	C1-C2-N3-O4 156°; C7-C9-N10-O11 180°; C9-N10-O11-H20 -123°; C1 on C2 equatorial; N3 on C2 axial; Br8 on C7 equatorial; N10 on C9 equatorial	5.6
5	C1-C2-N3-O4 -27°; C7-C9-N10-O11 179°; C9-N10-O11-H20 -124°; hydrogen bond N10-H···O5 2.18 Å	7.3

### CN(C)CNS(=O)(=O)CN(C)C

conformer	shape	ΔE (kJ/mol)
1	C1-N2-C4-N5 -69°; N2-C4-N5-S6 -77°; C4-N5-S6-O7 -173°; N5-S6-C9-N10 57°; S6-C9-N10-C11 86°	0.0
2	C1-N2-C4-N5 62°; N2-C4-N5-S6 123°; C4-N5-S6-O7 -172°; N5-S6-C9-N10 56°; S6-C9-N10-C11 88°	6.3
3	C1-N2-C4-N5 166°; N2-C4-N5-S6 167°; C4-N5-S6-O7 16°; N5-S6-C9-N10 173°; S6-C9-N10-C11 62°	14.7
4	C1-N2-C4-N5 -70°; N2-C4-N5-S6 177°; C4-N5-S6-O7 19°; N5-S6-C9-N10 -76°; S6-C9-N10-C11 -70°	15.1

### CS[C@@H](Br)CNC(C)=O

conformer	shape	ΔE (kJ/mol)
1	C1-S2-C3-Br4 69°; S2-C3-C5-N6 179°; C3-C5-N6-C7 -70°; C5-N6-C7-C8 171°	0.0
2	C1-S2-C3-Br4 -66°; S2-C3-C5-N6 174°; C3-C5-N6-C7 -72°; C5-N6-C7-C8 172°	2.2
3	C1-S2-C3-Br4 69°; S2-C3-C5-N6 63°; C3-C5-N6-C7 71°; C5-N6-C7-C8 -173°	2.3
4	C1-S2-C3-Br4 175°; S2-C3-C5-N6 -55°; C3-C5-N6-C7 102°; C5-N6-C7-C8 -170°	3.5
5	C1-S2-C3-Br4 -63°; S2-C3-C5-N6 59°; C3-C5-N6-C7 74°; C5-N6-C7-C8 -172°	3.6